Reaction enthalpies from bond strengths, calculated (isolated molecules, 298.15 K, bond dissociation enthalpies in kJ/mol, ±2 kJ/mol):

CC(C)(C)c1cc(O)nc(S)c1 + Br -> CBr + CC(C)c1cc(O)nc(S)c1
Broken: C-C in CC(C)(C)c1cc(O)nc(S)c1 320.8, Br-H in Br 364.7
Formed: C-Br in CBr 293.5, C-H in CC(C)c1cc(O)nc(S)c1 365.5
ΔH = 685.5 - 659.0 = 26.5 kJ/mol